# Reaction enthalpies from bond strengths (computed, isolated molecules, 298.15 K, bond dissociation enthalpies in kcal/mol, from a machine-learned potential, ±0.5 kcal/mol)

O=C(NCBr)OCO + N -> NCNC(=O)OCO + Br; broken C-Br in O=C(NCBr)OCO 65.0, N-H in N 107.2; formed C-N in NCNC(=O)OCO 83.7, Br-H in Br 87.2; ΔH 172.2 - 170.9 = 1.3 kcal/mol